Computed heats of reaction (gas phase, 298.15 K, ±3 kJ/mol)

reaction,type,heat of reaction (kJ/mol)
C=CCOC=CC1CCC1 + C (methane) ⇌ C=C (ethylene) + CCOC=CC1CCC1,exchange of groups with methane,14.0
C=CCOC=CC1CCC1 + [H][H] (hydrogen) ⇌ CCCOC=CC1CCC1,hydrogenation of the C=C bond,-132.7